Computed geometry (gas phase, Å, at the energy minimum)

CC(C)[C@H]1C[C@@H](SCn2ccnc2)[C@H]2SCCC[C@H]2S[C@H]1NN, C16H28N4S3:

51
CC(C)[C@H]1C[C@@H](SCn2ccnc2)[C@H]2SCCC[C@H]2S[C@H]1NN
C -3.87 1.42 1.43
C -0.85 -0.21 0.04
H -4.46 0.25 3.19
C 3.03 1.27 -2.14
H -1.37 3.35 0.24
H 1.55 -2.42 1.56
H -1.98 -1.37 2.31
C 0.63 -1.93 -1.12
H 1.36 -3.64 -0.31
H -4.63 1.37 0.67
C 0.58 -2.22 2.02
H -1.97 -3.10 2.64
H 2.82 -3.26 -2.00
C -0.59 -1.70 -0.22
S 2.08 -0.87 -0.70
H 0.48 2.18 -2.16
S -2.16 1.81 -1.45
C 0.61 1.43 -1.37
H 3.83 1.37 -0.14
H 0.38 -1.65 -2.14
N 1.88 -3.55 -2.26
N -2.55 1.21 3.25
C -3.75 0.87 2.67
H -3.07 3.57 -0.23
S 1.07 2.33 0.14
C -1.95 1.97 2.35
H -2.76 -2.48 1.19
H 0.58 -1.18 2.35
C -2.31 2.84 0.04
N -2.71 2.13 1.23
H -0.52 -3.56 0.78
H -0.98 2.41 2.45
H -0.86 0.09 -2.10
N 0.97 -3.33 -1.19
H 2.82 1.97 -2.96
H 3.78 0.56 -2.51
C -0.74 0.70 -1.20
H 2.35 3.80 -1.26
C -0.59 -2.52 1.08
H -0.17 0.15 0.81
H 4.51 2.55 -1.26
H -1.86 -0.12 0.45
H 1.41 0.03 -2.77
H -1.44 -2.08 -0.81
H 0.50 -2.85 2.91
H 2.99 3.65 0.38
C -1.90 -2.35 1.84
H 1.89 -4.54 -2.45
C 3.59 2.05 -0.96
C 2.59 3.09 -0.46
C 1.74 0.50 -1.84

Rotational constants (GHz): 0.267, 0.190, 0.139

CC(C)[C@H]1C[C@H]([N+](=O)[O-])CC[C@@H]1[Si](C)(C)C, C12H25NO2Si:

41
CC(C)[C@H]1C[C@H]([N+](=O)[O-])CC[C@@H]1[Si](C)(C)C
O 0.64 2.39 -3.11
H -1.44 -1.16 3.72
H 3.24 -0.24 0.65
C -2.85 -1.90 1.02
H 1.98 -1.12 1.54
C 2.09 2.27 0.78
H 0.50 -2.00 -2.59
H -2.46 -2.91 0.87
Si -1.47 -0.66 1.30
H 2.48 2.61 1.73
O -1.10 1.22 -3.62
C -0.67 -1.13 2.94
H -1.49 1.82 1.64
H 2.89 0.16 2.33
C 1.57 0.33 -1.53
H -1.61 -1.94 -1.36
C -0.25 -0.75 -0.15
H -1.76 -0.21 -1.61
H 0.41 -1.61 0.02
H 2.21 1.20 -1.67
H 0.10 -0.43 3.26
H 1.38 3.02 0.41
C 1.42 0.91 0.94
C -0.14 -1.11 -2.68
H -0.03 1.34 -0.55
H 0.68 1.01 1.74
H -3.00 1.08 2.16
C 2.44 -0.14 1.39
H -0.22 -2.12 2.88
H 1.48 -0.06 -3.65
H -3.51 -1.92 1.89
H -2.68 1.32 0.44
H 2.92 2.23 0.08
C 0.80 0.07 -2.81
C -2.22 1.05 1.39
N 0.04 1.33 -3.20
H -3.45 -1.65 0.15
C -1.03 -1.01 -1.45
H 2.21 -0.54 -1.37
C 0.64 0.50 -0.33
H -0.73 -1.23 -3.58

Rotational constants (GHz): 0.606, 0.370, 0.290

CC(C)[C@H]1C[C@@H]([N+](=O)[O-])CC[C@@H]1[Si](C)(C)C, C12H25NO2Si:

41
CC(C)[C@H]1C[C@@H]([N+](=O)[O-])CC[C@@H]1[Si](C)(C)C
H -2.81 -1.22 1.31
H -1.27 2.17 3.14
H -1.99 1.15 -2.22
H -0.95 -0.33 3.52
H -0.02 1.52 -0.21
N 4.03 1.18 -0.20
O 4.55 2.23 -0.56
Si -1.70 -0.95 -0.94
H 3.04 -0.22 -2.29
H -2.64 1.34 -0.59
C 0.98 -0.53 -1.69
C -2.67 -1.82 0.41
H 2.32 1.84 -1.12
C -1.71 -2.10 -2.42
C -0.51 2.09 2.36
H -0.34 -1.37 2.24
C 2.59 0.96 -0.55
C 1.78 0.88 0.73
H -1.27 -1.64 -3.30
H -3.54 0.45 -1.81
C -2.54 0.65 -1.43
H 0.89 -1.45 -2.27
C -0.26 -0.38 2.68
H 1.92 1.79 1.31
H -1.17 -3.02 -2.21
H 0.46 2.26 2.84
H 0.75 -0.27 3.09
H 0.44 -1.46 0.16
H 2.16 0.04 1.33
H -2.17 -2.74 0.71
H -2.74 -2.37 -2.67
C 0.29 0.67 0.41
H 0.62 0.27 -2.34
C -0.57 0.73 1.68
H 2.84 -1.14 -0.79
H -0.68 2.90 1.65
H -1.61 0.59 1.35
O 4.60 0.30 0.44
C 2.45 -0.30 -1.37
H -3.66 -2.09 0.04
C 0.10 -0.60 -0.43

Rotational constants (GHz): 0.690, 0.293, 0.241

CC(C)[C@H]1C[C@H]([Si](C)(C)C)N1, C9H21NSi:

32
CC(C)[C@H]1C[C@H]([Si](C)(C)C)N1
H -2.90 3.21 0.53
H -1.14 3.31 0.43
C 2.47 -1.07 -0.37
H -1.92 2.99 1.98
H -1.25 1.16 -1.83
H 4.38 -0.48 -1.22
H 2.03 -2.41 -2.01
H 2.87 -1.14 0.64
C -3.29 0.07 1.46
C -1.97 2.78 0.91
C -0.26 0.28 1.20
H -3.00 1.04 -1.64
H 2.98 -0.03 -2.20
H 3.36 0.87 -0.72
H -0.70 -1.78 0.34
H 0.63 -1.72 1.52
N 0.97 0.77 0.50
H -3.23 0.23 2.54
H -2.00 -0.41 -1.52
C 3.35 -0.12 -1.17
H -4.26 0.43 1.12
H 3.43 -2.89 -1.06
H 0.62 -0.44 -1.25
C 1.07 -0.51 -0.25
H 0.83 1.58 -0.09
H -3.26 -1.01 1.28
C 2.43 -2.46 -1.00
Si -1.90 0.94 0.57
C -2.05 0.65 -1.28
C 0.10 -1.16 0.75
H -0.20 0.43 2.28
H 1.81 -3.14 -0.42

Rotational constants (GHz): 1.821, 0.474, 0.446

CC(C)[C@H]1C[C@]1(CCO)/C(C#N)=C/[N+](=O)[O-], C11H16N2O3:

32
CC(C)[C@H]1C[C@]1(CCO)/C(C#N)=C/[N+](=O)[O-]
C -1.91 1.90 -0.81
H 0.25 -0.40 -2.21
H 1.56 -3.57 0.00
H 1.06 -3.20 -1.65
C 0.64 -1.00 -0.10
H -1.31 -1.78 1.67
H 0.14 -2.73 1.97
C 0.61 1.40 0.73
C 0.12 1.34 2.08
C -1.50 0.52 -0.33
O 1.86 3.33 2.31
H 1.51 -1.04 0.54
C 0.69 -3.42 -0.65
H -1.99 0.34 0.63
N 2.13 3.29 1.12
C 0.81 -0.14 -1.33
O -1.25 2.15 -2.05
C -0.17 -2.27 -0.12
H -2.99 1.93 -0.93
C -0.69 -2.59 1.28
C 0.00 0.38 -0.17
N -0.39 1.16 3.11
C 1.50 2.29 0.29
H -1.29 -3.50 1.28
H 1.79 0.28 -1.53
H -1.02 -2.15 -0.79
H 0.12 -4.35 -0.67
H 1.82 2.35 -0.74
O 2.91 4.04 0.54
H -1.54 3.00 -2.38
H -1.86 -0.22 -1.04
H -1.63 2.66 -0.07

Rotational constants (GHz): 0.698, 0.341, 0.306

CC(C)[C@H]1C[C@]1(CCO)/C(C#N)=C\[N+](=O)[O-], C11H16N2O3:

32
CC(C)[C@H]1C[C@]1(CCO)/C(C#N)=C\[N+](=O)[O-]
O -0.24 3.04 -1.67
H -0.76 -2.19 1.59
H -3.15 -0.12 -1.96
H 0.57 -2.26 -0.52
H 2.59 -3.39 0.37
C -0.27 0.39 -0.09
C 2.50 -2.31 0.39
H 1.03 -0.09 -1.80
O 0.99 4.27 -0.37
C -2.26 0.45 -1.68
C -0.65 1.53 0.79
H 3.02 -1.90 -0.47
C 0.95 -0.38 0.40
C 0.29 -2.47 1.59
C 1.03 -1.88 0.40
H -2.13 -0.64 0.16
N -1.76 0.79 3.02
H -1.13 -1.27 -1.13
C -0.46 2.85 0.62
H 0.36 -3.55 1.60
C -1.47 -0.35 -0.66
H -0.95 1.42 -2.72
H 1.63 1.34 -0.84
O -1.53 0.67 -2.87
H -2.60 1.40 -1.25
C -1.27 1.15 2.04
C 1.03 0.44 -0.85
H -0.66 3.59 1.37
H 0.73 -2.10 2.53
H 1.43 0.08 1.27
N 0.15 3.42 -0.57
H 3.00 -1.95 1.29

Rotational constants (GHz): 0.644, 0.383, 0.358